Relaxed molecules: calculated positions (Å); atoms in the order of the SMILES, hydrogens last

## COCc1ncccc1S(C)(=O)=O

24
COCc1ncccc1S(C)(=O)=O
C 1.948 -0.051 -2.505
O 1.306 0.446 -1.348
C -0.073 0.650 -1.582
C -0.769 0.840 -0.264
N -1.393 2.010 -0.114
C -2.055 2.246 1.022
C -2.133 1.338 2.067
C -1.494 0.117 1.920
C -0.800 -0.138 0.745
S -0.059 -1.749 0.598
C 1.621 -1.501 1.075
O -0.674 -2.570 1.602
O -0.095 -2.158 -0.774
H 3.002 -0.164 -2.268
H 1.842 0.645 -3.342
H 1.528 -1.021 -2.786
H -0.235 1.551 -2.177
H -0.492 -0.214 -2.102
H -2.545 3.208 1.089
H -2.686 1.577 2.963
H -1.541 -0.646 2.683
H 1.639 -1.170 2.110
H 2.064 -0.772 0.405
H 2.095 -2.475 0.979

Bonds of each atom but hydrogen, with their lengths:
C1: O2 1.413, H14 1.086, H15 1.094, H16 1.094
O2: C1 1.413, C3 1.414
C3: O2 1.414, C4 1.503, H17 1.092, H18 1.092
C4: C3 1.503, N5 1.334, C9 1.406
N5: C4 1.334, C6 1.336
C6: N5 1.336, C7 1.387, H19 1.082
C7: C6 1.387, C8 1.386, H20 1.080
C8: C7 1.386, C9 1.388, H21 1.080
C9: C4 1.406, C8 1.388, S10 1.779
S10: C9 1.779, C11 1.764, O12 1.435, O13 1.432
C11: S10 1.764, H22 1.087, H23 1.085, H24 1.087
O12: S10 1.435
O13: S10 1.432

## COCc1cc(O)[nH]n1

17
COCc1cc(O)[nH]n1
C -1.512 1.124 -1.687
O -1.913 -0.110 -1.132
C -1.678 -0.166 0.262
C -0.222 -0.185 0.597
C 0.746 -1.121 0.159
C 1.911 -0.676 0.735
O 3.189 -1.106 0.722
N 1.617 0.428 1.446
N 0.304 0.756 1.369
H -0.447 1.307 -1.532
H -1.718 1.074 -2.753
H -2.077 1.952 -1.246
H -2.157 -1.083 0.601
H -2.141 0.684 0.774
H 0.605 -1.971 -0.483
H 3.239 -1.896 0.182
H 2.252 0.988 1.983

Bonds of each atom but hydrogen, with their lengths:
C1: O2 1.411, H10 1.092, H11 1.087, H12 1.095
O2: C1 1.411, C3 1.415
C3: O2 1.415, C4 1.494, H13 1.089, H14 1.095
C4: C3 1.494, C5 1.416, N9 1.326
C5: C4 1.416, C6 1.374, H15 1.074
C6: C5 1.374, O7 1.348, N8 1.346
O7: C6 1.348, H16 0.958
N8: C6 1.346, N9 1.356, H17 1.003
N9: C4 1.326, N8 1.356